# Calculated reaction enthalpies from bond strengths (gas phase, 298.15 K, bond dissociation enthalpies in kJ/mol, ±2 kJ/mol)

C=CCCOCN(C)C + BrBr (bromine) -> C=CBr + CN(C)COCCBr; broken C-C in C=CCCOCN(C)C 423, Br-Br in BrBr (bromine) 192; formed C-Br in C=CBr 334, C-Br in CN(C)COCCBr 299; ΔH 615 - 633 = -18 kJ/mol

CSC (dimethyl sulfide) + O (water) -> CO (methanol) + CS (methanethiol); broken C-S in CSC (dimethyl sulfide) 304, O-H in O (water) 496; formed C-O in CO (methanol) 384, S-H in CS (methanethiol) 360; ΔH 800 - 744 = 56 kJ/mol

CC(=O)OCNC(=O)CC1CC1 + OO (hydrogen peroxide) -> O=C(CC1CC1)NO + CC(=O)OCO; broken N-C in CC(=O)OCNC(=O)CC1CC1 416, O-O in OO (hydrogen peroxide) 210; formed N-O in O=C(CC1CC1)NO 294, C-O in CC(=O)OCO 421; ΔH 626 - 715 = -89 kJ/mol

CSc1ccnc(S)n1 + CCl (chloromethane) -> C (methane) + CSc1cc(Cl)nc(S)n1; broken H-C in CSc1ccnc(S)n1 450, C-Cl in CCl (chloromethane) 350; formed H-C in C (methane) 438, C-Cl in CSc1cc(Cl)nc(S)n1 388; ΔH 800 - 826 = -26 kJ/mol